# Electron affinities of radicals, calculated (gas phase, 298.15 K, ±0.5 kcal/mol)

| radical | anion | electron affinity (kcal/mol) |
| --- | --- | --- |
| CC(=O)NC1CCCC([NH])C1 | CC(=O)NC1CCCC([NH-])C1 | 27.6 |
| [CH2]C(=O)NC1CCCC(C)C1 | [CH2-]C(=O)NC1CCCC(C)C1 | 35.8 |
| [CH2]C(=O)NC1CCCC(CO)C1 | [CH2-]C(=O)NC1CCCC(CO)C1 | 36.5 |
| [CH2]C(=O)NC1CCCC(N)C1 | [CH2-]C(=O)NC1CCCC(N)C1 | 36.8 |
| [CH2]C(=O)NC1CCCC(O)C1 | [CH2-]C(=O)NC1CCCC(O)C1 | 37.5 |
| [CH2]C(=O)NC1CCCC(C=[N+]=[N-])C1 | [CH2-]C(=O)NC1CCCC(C=[N+]=[N-])C1 | 38.5 |
| [CH2]C(=O)NC1CCCC(C=O)C1 | [CH2-]C(=O)NC1CCCC(C=O)C1 | 39.2 |
| [CH2]C(=O)NC1CCCC(F)C1 | [CH2-]C(=O)NC1CCCC(F)C1 | 39.5 |
| [CH2]C(=O)NC1CCCC(Cl)C1 | [CH2-]C(=O)NC1CCCC(Cl)C1 | 40.4 |
| CC(=O)NC1CCCC(C[O])C1 | CC(=O)NC1CCCC(C[O-])C1 | 49.3 |
| CC(=O)NC1CCC[C](C=O)C1 | CC(=O)NC1CCC[C-](C=O)C1 | 50.1 |
| CC(=O)[N]C1CCCC(C)C1 | CC(=O)[N-]C1CCCC(C)C1 | 62.3 |
| CC(=O)[N]C1CCCC(N)C1 | CC(=O)[N-]C1CCCC(N)C1 | 63.9 |
| CC(=O)[N]C1CCCC(CO)C1 | CC(=O)[N-]C1CCCC(CO)C1 | 65.3 |
| CC(=O)[N]C1CCCC(O)C1 | CC(=O)[N-]C1CCCC(O)C1 | 65.9 |
| CC(=O)NC1CCCC([O])C1 | CC(=O)NC1CCCC([O-])C1 | 66.6 |
| CC(=O)[N]C1CCCC(C=[N+]=[N-])C1 | CC(=O)[N-]C1CCCC(C=[N+]=[N-])C1 | 67.1 |
| CC(=O)[N]C1CCCC(F)C1 | CC(=O)[N-]C1CCCC(F)C1 | 67.6 |
| CC(=O)[N]C1CCCC(Cl)C1 | CC(=O)[N-]C1CCCC(Cl)C1 | 68.8 |
| CC(=O)[N]C1CCCC(C=O)C1 | CC(=O)[N-]C1CCCC(C=O)C1 | 69.6 |